# Proton affinities of CSc1ccc(C(C)C)cn1 (calculated, isolated molecules, 298.15 K, machine-learned potential, ±2 kJ/mol)

| ion formed | atom | proton affinity (kJ/mol) |
| --- | --- | --- |
| CSc1ccc(C(C)C)c[nH+]1 | N | 953.7 |
| C[SH+]c1ccc(C(C)C)cn1 | S | 848.2 |